# Bond strengths of CC(=O)SCS(C)(=O)=O, computed (isolated molecules, 298.15 K, from a machine-learned potential, ±2 kJ/mol)

bond: radicals formed | bond dissociation enthalpy (kJ/mol)
C-S: [CH2]SC(C)=O + C[S](=O)=O | 271
C-S: CC(=O)SC[S](=O)=O + [CH3] | 307
C-S: C[C]=O + CS(=O)(=O)C[S] | 320
C-S: CC(=O)[S] + [CH2]S(C)(=O)=O | 331
C-C: [CH3] + CS(=O)(=O)CS[C]=O | 358
C-H: CC(=O)S[CH]S(C)(=O)=O + [H] | 401
C-H: [CH2]C(=O)SCS(C)(=O)=O + [H] | 407
C-H: [CH2]S(=O)(=O)CSC(C)=O + [H] | 437